Computed conformers (gas phase, atoms numbered as in the SMILES, hydrogens last, from a machine-learned potential, ±0.4 kJ/mol)

C=C[C@@H](S/C=C/C(F)F)S(C)(=O)=O:

conformer: shape, energy above the lowest (kJ/mol)
1: C1-C2-C3-S4 2°; C2-C3-S4-C5 -159°; C3-S4-C5-C6 149°; C5-C6-C7-F8 -122°; C2-C3-S10-C11 -67°, 0.00
2: C1-C2-C3-S4 123°; C2-C3-S4-C5 -160°; C3-S4-C5-C6 149°; C5-C6-C7-F8 123°; C2-C3-S10-C11 65°, 0.57
3: C1-C2-C3-S4 124°; C2-C3-S4-C5 53°; C3-S4-C5-C6 -151°; C5-C6-C7-F8 2°; C2-C3-S10-C11 -179°, 2.39
4: C1-C2-C3-S4 144°; C2-C3-S4-C5 -165°; C3-S4-C5-C6 -180°; C5-C6-C7-F8 127°; C2-C3-S10-C11 -57°, 4.35

C=C[C@@H](S/C=C\C(F)F)S(C)(=O)=O:

1: C1-C2-C3-S4 142°; C2-C3-S4-C5 -161°; C3-S4-C5-C6 146°; C5-C6-C7-F8 -145°; C2-C3-S10-C11 -58°, 0.00
2: C1-C2-C3-S4 123°; C2-C3-S4-C5 -159°; C3-S4-C5-C6 142°; C5-C6-C7-F8 104°; C2-C3-S10-C11 66°, 1.21
3: C1-C2-C3-S4 3°; C2-C3-S4-C5 -161°; C3-S4-C5-C6 -180°; C5-C6-C7-F8 -1°; C2-C3-S10-C11 -67°, 1.38
4: C1-C2-C3-S4 117°; C2-C3-S4-C5 60°; C3-S4-C5-C6 175°; C5-C6-C7-F8 100°; C2-C3-S10-C11 63°, 6.54